# Geometry (computed, isolated molecules, Å, at the energy minimum)

33
C11H17F3O2
H 0.700 1.251 -2.084
C -0.656 0.333 0.391
H 1.208 -0.349 1.160
H -0.407 -1.788 0.395
H -1.859 2.514 3.100
F -0.870 -4.071 -3.413
C -0.166 -1.144 -1.626
H 1.668 -1.109 -2.674
H 0.297 2.457 1.887
H 2.421 1.017 -2.148
O -1.490 0.390 1.549
H 1.363 1.403 2.834
H 1.464 2.354 -0.169
H -1.889 -1.237 -0.376
H -1.010 1.861 4.513
C 1.529 0.743 -1.585
H -0.984 1.126 -0.294
H 2.708 1.173 0.170
O -0.295 -2.545 -2.004
F -0.189 -2.182 -4.200
C -0.825 -1.025 -0.265
H 1.868 -1.317 -0.946
C 0.770 0.611 0.871
H -0.716 -0.543 -2.353
C 0.523 1.417 2.140
H -2.465 1.063 3.907
C -0.853 -2.769 -3.191
C 1.672 1.282 -0.157
H -0.428 -0.175 3.225
C -1.565 1.599 3.613
C -0.717 0.746 2.702
C 1.307 -0.768 -1.705
F -2.114 -2.317 -3.266
SMILES: C[C@@H]1C[C@@H]2CCC[C@@H](OC(F)(F)F)C[C@H]2O1

33
C11H17F3O2
O 0.031 -0.151 2.178
H -1.643 -1.803 3.433
H -2.719 1.046 1.305
F 3.562 0.747 -3.123
F 4.053 -1.353 -3.099
C -1.269 0.169 2.684
H 0.282 1.874 -1.562
C 0.045 0.234 0.814
O 2.354 -0.706 -1.940
C -1.591 -0.782 3.810
H -1.217 -1.342 0.221
H -0.468 -0.988 -2.247
F 4.423 -0.127 -1.364
H -1.241 1.197 3.062
C 0.550 0.908 -1.999
H 1.005 -1.438 -0.098
H -2.691 -0.164 -1.324
C 1.660 0.304 -1.148
C 3.566 -0.364 -2.369
H -2.999 -0.664 1.621
H -1.185 0.346 -3.115
H -1.929 1.370 -0.957
H 0.096 1.333 0.749
H -2.552 -0.525 4.256
C 1.241 -0.400 0.136
C -2.225 0.088 1.473
H 0.990 1.127 -2.971
H 2.376 1.093 -0.916
C -1.305 -0.253 0.298
C -0.721 0.072 -2.167
C -1.739 0.295 -1.049
H 2.084 -0.411 0.827
H -0.826 -0.734 4.582
SMILES: C[C@@H]1C[C@H]2CCC[C@H](OC(F)(F)F)C[C@@H]2O1

22
C8H14
C -0.819 0.309 -0.075
H -1.618 1.050 -0.076
H 0.430 1.562 -1.503
C 0.651 -0.593 -1.835
C -0.317 1.408 2.212
H 0.112 -0.631 1.693
C 0.058 0.343 1.203
H 2.096 -0.090 0.367
C -0.023 -1.736 -1.072
H -0.374 2.386 1.729
H 1.744 1.633 0.560
H 0.421 1.473 3.012
H 1.704 -0.779 -2.048
H -1.729 -1.640 0.317
C 1.305 0.660 0.340
H -0.234 -2.602 -1.697
H 0.621 -2.070 -0.255
H -2.036 -0.991 -1.295
C -1.285 -1.078 -0.506
H -1.289 1.200 2.661
C 0.442 0.629 -0.944
H 0.140 -0.444 -2.789
SMILES: C[C@@H]1C[C@H]2CCC[C@H]21